Distorted molecules, computed positions (Å) and forces (kJ/mol/Å, ±0.9). Atoms in the order of the SMILES, hydrogens last

**COC(=O)/C=C/CSC**

Energy above the relaxed shape: 102.0 kJ/mol

atom x y z Fx Fy Fz
C1 -0.383 2.462 2.665 57.5 -230.8 759.3
O2 0.096 1.251 2.185 -4.8 27.6 -162.8
C3 0.109 1.373 0.845 41.1 -96.8 -86.9
O4 -0.247 2.368 0.264 3.0 -8.0 3.2
C5 0.614 0.136 0.214 -1.8 5.3 -10.0
C6 0.748 0.056 -1.112 2.2 -6.2 1.6
C7 1.222 -1.164 -1.819 -1.4 2.9 -1.4
S8 -0.096 -1.901 -2.824 0.1 0.1 -1.5
C9 -1.214 -2.416 -1.512 1.5 0.4 3.7
H10 -0.312 2.168 3.930 -30.6 104.5 -301.1
H11 -1.396 2.636 2.590 -185.0 41.4 -105.8
H12 0.256 3.269 2.644 119.2 160.5 -96.1
H13 0.876 -0.684 0.868 0.3 -0.3 0.8
H14 0.461 0.908 -1.717 -0.5 1.3 -1.3
H15 1.604 -1.907 -1.119 0.9 -1.3 0.8
H16 2.009 -0.920 -2.531 0.1 -0.2 0.2
H17 -0.735 -3.144 -0.859 -0.8 1.1 -1.6
H18 -2.069 -2.881 -1.996 -0.8 -0.3 -0.3
H19 -1.554 -1.562 -0.930 -0.1 -1.1 -0.5

**CP(C)C[C@@H](O)[C@@H](O)c1ccc([N+](=O)[O-])cc1**

Energy above the relaxed shape: 787.6 kJ/mol

atom x y z Fx Fy Fz
C1 3.722 0.479 1.344 107.6 -299.8 144.9
P2 2.215 0.462 2.354 -134.4 182.7 -62.9
C3 1.817 -1.229 2.419 217.8 -351.4 -152.6
C4 0.753 0.964 0.934 1843.1 -436.4 -595.7
C5 -0.341 1.099 1.467 -1492.1 53.0 495.7
O6 -0.588 1.976 2.578 344.4 65.3 129.1
C7 -1.409 1.453 0.353 -352.9 -135.3 434.6
O8 -1.049 2.676 -0.010 100.1 507.8 93.4
C9 -1.555 0.366 -0.691 393.9 880.0 -86.2
C10 -1.025 0.765 -1.891 186.4 63.5 -303.0
C11 -1.028 -0.161 -3.008 58.3 520.9 -136.5
C12 -1.613 -1.333 -2.828 -33.4 -227.3 346.3
N13 -1.596 -2.348 -3.832 -69.0 135.3 -420.3
O14 -1.271 -1.911 -5.085 -85.6 -202.1 441.4
O15 -2.075 -3.436 -3.556 77.3 25.7 -58.9
C16 -2.064 -1.671 -1.431 -56.5 -660.0 -723.7
C17 -2.023 -0.811 -0.503 -395.9 -211.7 768.8
H18 3.765 1.484 1.065 138.7 151.2 -24.0
H19 3.625 -0.111 0.472 -64.7 -48.4 -126.0
H20 4.632 -0.166 1.829 -177.5 243.1 -50.4
H21 0.872 -1.442 2.831 -94.2 -23.1 83.7
H22 2.667 -1.676 3.010 -110.2 9.2 -2.8
H23 1.884 -1.876 1.432 -18.9 152.9 134.0
H24 1.302 1.799 0.473 -72.6 -10.4 -25.3
H25 1.070 -0.138 0.263 -162.4 337.7 155.9
H26 -0.756 0.223 1.820 -46.9 -254.1 80.0
H27 0.288 1.889 3.182 -270.5 40.1 -191.1
H28 -2.511 1.545 0.905 226.1 -60.6 -90.9
H29 -0.887 3.259 0.922 -68.1 -247.9 -347.3
H30 -0.449 1.790 -2.146 -176.6 -233.2 122.0
H31 -0.774 0.370 -4.023 -16.5 -185.5 186.0
H32 -2.487 -2.732 -1.311 66.9 181.9 -12.2
H33 -2.566 -1.048 0.531 138.4 36.4 -206.0

**COC(=O)CC(=O)/C=C\O**

Energy above the relaxed shape: 194.9 kJ/mol

atom x y z Fx Fy Fz
C1 -0.765 2.443 -1.551 562.7 715.7 -21.7
O2 0.316 1.607 -1.343 -119.5 -188.0 5.9
C3 -0.278 0.409 -1.309 105.4 -179.8 30.1
O4 -1.463 0.243 -1.449 10.1 -3.6 3.3
C5 0.720 -0.688 -1.042 -9.1 -9.6 -1.5
C6 0.805 -1.030 0.437 0.0 -0.8 -1.6
O7 1.917 -1.125 0.964 -0.6 -0.2 1.0
C8 -0.419 -1.261 1.166 2.5 -0.3 4.3
C9 -0.365 -1.596 2.480 -2.2 0.6 -1.2
O10 0.748 -1.736 3.176 1.2 1.0 -2.0
H11 -1.113 2.572 -2.498 -139.2 -72.7 -226.5
H12 -1.291 2.778 -0.747 -182.9 -24.3 204.2
H13 0.054 3.587 -1.601 -229.5 -234.0 5.1
H14 0.380 -1.576 -1.574 2.5 -3.0 1.1
H15 1.713 -0.404 -1.376 -0.2 0.6 -0.7
H16 -1.372 -1.165 0.673 -1.7 -0.9 -0.3
H17 -1.259 -1.777 3.061 -0.6 -0.2 -0.8
H18 1.485 -1.547 2.544 1.0 -0.4 1.3

**O=C(O)COCOCc1cccs1**

Energy above the relaxed shape: 212.8 kJ/mol

atom x y z Fx Fy Fz
O1 -0.052 0.626 2.024 6.7 -2.6 8.1
C2 1.147 0.618 1.984 -44.9 45.0 -38.4
O3 1.904 -0.263 2.666 16.8 11.0 -13.8
C4 2.034 1.597 1.246 -121.7 134.8 2.3
O5 1.133 2.614 0.038 284.3 -224.9 728.4
C6 1.364 1.834 -0.981 -86.8 42.3 -455.7
O7 0.739 0.596 -1.070 -2.1 -22.8 50.8
C8 -0.690 0.697 -1.021 6.4 -1.4 2.9
C9 -1.273 -0.669 -1.030 -1.0 -2.7 1.1
C10 -1.815 -1.343 0.029 1.0 -1.7 -2.4
C11 -2.272 -2.643 -0.319 0.4 1.0 -4.3
C12 -2.065 -2.929 -1.639 -0.9 -2.4 3.2
S13 -1.318 -1.627 -2.458 0.7 2.3 1.7
H14 1.295 -0.831 3.153 -5.2 -2.5 0.0
H15 2.851 1.039 0.783 -33.1 40.6 -61.1
H16 2.463 2.261 1.996 -24.4 34.9 -32.2
H17 2.395 1.670 -1.299 6.6 -0.7 32.5
H18 0.875 2.580 -1.610 -1.5 -52.2 -221.3
H19 -1.024 1.280 -1.886 2.1 2.3 0.4
H20 -0.992 1.206 -0.107 -2.2 -0.8 -3.7
H21 -1.869 -0.914 1.018 -0.5 0.8 0.7
H22 -2.731 -3.331 0.373 -1.0 -1.2 0.5
H23 -2.311 -3.833 -2.170 0.3 1.0 0.4

**O=C(O)C/C(Cl)=N/O**

Energy above the relaxed shape: 151.6 kJ/mol

atom x y z Fx Fy Fz
O1 -0.653 0.212 -1.933 5.9 -2.0 -2.2
C2 0.426 -0.071 -1.492 -6.3 5.0 -3.7
O3 1.507 -0.306 -2.261 2.5 -0.1 -5.2
C4 0.783 -0.183 -0.030 -23.2 12.3 29.0
C5 -0.418 -0.220 0.849 -19.8 446.9 290.1
Cl6 -1.394 -1.635 0.775 20.4 78.5 29.2
N7 -0.700 0.960 1.773 369.4 -633.8 -661.7
O8 -1.785 0.593 2.396 -214.6 117.8 233.0
H9 1.224 -0.182 -3.176 -0.5 -1.0 0.8
H10 1.395 -1.072 0.117 3.8 1.9 -2.0
H11 1.385 0.687 0.236 2.7 1.7 -0.2
H12 -1.816 1.414 2.895 -140.2 -27.1 92.6

**OCC/C=C/[C@@H]1C[C@H]1c1ccc(C(F)(F)F)cc1**

Energy above the relaxed shape: 36.8 kJ/mol

atom x y z Fx Fy Fz
O1 -1.316 2.868 -3.189 -91.9 26.7 -156.8
C2 -1.924 1.983 -4.174 95.0 -98.6 196.4
C3 -2.856 0.953 -3.481 120.7 -54.5 -7.7
C4 -2.085 0.084 -2.477 -65.0 93.3 -205.8
C5 -2.188 0.244 -1.178 196.6 -207.4 111.0
C6 -1.384 -0.596 -0.205 -45.7 61.2 -160.3
C7 -1.991 -0.993 1.077 -129.1 59.3 86.6
C8 -0.902 0.021 1.062 40.1 123.3 40.6
C9 0.476 -0.279 1.547 -15.6 -36.2 39.7
C10 1.571 0.429 1.032 25.0 -24.1 1.4
C11 2.869 0.163 1.438 -22.4 -68.8 74.5
C12 3.076 -0.826 2.437 52.0 74.8 -98.5
C13 4.463 -1.126 2.898 8.8 127.4 12.4
F14 4.777 -0.344 3.971 5.5 -36.5 -44.4
F15 5.374 -0.869 1.946 -4.1 2.6 16.7
F16 4.620 -2.372 3.269 11.7 -84.2 31.5
C17 2.024 -1.504 2.979 -159.3 -42.1 -12.3
C18 0.710 -1.250 2.520 3.2 -15.3 70.1
H19 -1.012 2.325 -2.482 29.4 -66.1 70.9
H20 -2.474 2.584 -4.857 -22.0 51.8 -53.1
H21 -1.113 1.414 -4.662 -37.0 34.8 -19.2
H22 -3.627 1.451 -2.942 -68.6 53.0 23.7
H23 -3.304 0.323 -4.258 0.9 7.3 12.5
H24 -1.404 -0.624 -2.917 22.1 -29.7 9.7
H25 -2.829 0.943 -0.757 -117.2 122.9 65.9
H26 -0.695 -1.292 -0.649 5.2 -19.0 -22.3
H27 -3.012 -0.625 1.288 71.0 -32.0 -13.9
H28 -1.767 -1.948 1.490 7.9 -53.8 10.3
H29 -1.184 1.081 1.181 4.1 -61.1 4.8
H30 1.396 1.164 0.272 -4.8 28.3 -24.4
H31 3.722 0.669 1.010 -9.6 5.8 -1.0
H32 2.138 -2.279 3.723 28.4 10.3 3.4
H33 -0.125 -1.789 3.019 64.8 46.4 -62.5